Bond dissociation enthalpies (calculated, gas phase, 298.15 K, machine-learned potential, ±0.02 eV)

C#CCNC(=O)C(COC(C)=O)C(C)C

bond: radicals formed; bond dissociation enthalpy (eV)
C-H: C#C[CH]NC(=O)C(COC(C)=O)C(C)C + [H]; 3.572
C-C: C#CCNC(=O)[CH]COC(C)=O + C[CH]C; 3.657
C-C: C#CCNC(=O)[CH]C(C)C + [CH2]OC(C)=O; 3.661
C-N: C#C[CH2] + CC(=O)OCC(C([NH])=O)C(C)C; 3.669
C-C: C#CCNC(=O)C([CH]C)COC(C)=O + [CH3]; 3.861
C-C: C#CCN[C]=O + CC(=O)OC[CH]C(C)C; 3.862
C-O: C#CCNC(=O)C([CH2])C(C)C + CC([O])=O; 3.924
C-H: C#CCNC(=O)[C](COC(C)=O)C(C)C + [H]; 4.040
C-C: C#CCNC(=O)C(CO[C]=O)C(C)C + [CH3]; 4.134
C-H: C#CCNC(=O)C(COC(C)=O)[C](C)C + [H]; 4.245
C-N: C#CC[NH] + CC(=O)OCC([C]=O)C(C)C; 4.288
C-H: C#CCNC(=O)C([CH]OC(C)=O)C(C)C + [H]; 4.293
C-H: C#CCNC(=O)C(COC([CH2])=O)C(C)C + [H]; 4.297
C-O: C#CCNC(=O)C(C[O])C(C)C + C[C]=O; 4.378
C-H: C#CCNC(=O)C(COC(C)=O)C([CH2])C + [H]; 4.406
N-H: C#CC[N]C(=O)C(COC(C)=O)C(C)C + [H]; 4.734
C-C: [C]#C + [CH2]NC(=O)C(COC(C)=O)C(C)C; 5.051
C-H: [C]#CCNC(=O)C(COC(C)=O)C(C)C + [H]; 5.787

CC(C)C1CCC([N+](=O)[O-])C1

C-N: CC(C)C1C[CH]CC1 + O=[N+][O-]; 2.634
C-C: C[CH]C + O=[N+]([O-])C1C[CH]CC1; 3.709
C-C: [CH3] + C[CH]C1CCC([N+](=O)[O-])C1; 3.833
C-H: CC(C)C1CC[C]([N+](=O)[O-])C1 + [H]; 3.970
C-H: CC(C)[C]1CCC([N+](=O)[O-])C1 + [H]; 4.150
C-H: CC(C)C1C[CH]C([N+](=O)[O-])C1 + [H]; 4.195
C-H: CC(C)C1[CH]C([N+](=O)[O-])CC1 + [H]; 4.213
C-H: C[C](C)C1CCC([N+](=O)[O-])C1 + [H]; 4.237
C-H: CC(C)C1[CH]CC([N+](=O)[O-])C1 + [H]; 4.260
C-H: [CH2]C(C)C1CCC([N+](=O)[O-])C1 + [H]; 4.420

COC(=O)C(C)N=[N+]=[N-]

C-N: C[CH]C(=O)OC + [N]=[N+]=[N-]; 2.772
C-C: COC(=O)[CH]N=[N+]=[N-] + [CH3]; 3.211
C-H: COC(=O)[C](C)N=[N+]=[N-] + [H]; 3.543
C-C: CO[C]=O + C[CH]N=[N+]=[N-]; 3.550
C-O: [CH3] + CC(N=[N+]=[N-])C([O])=O; 3.861
C-O: C[O] + CC([C]=O)N=[N+]=[N-]; 4.329
C-H: [CH2]OC(=O)C(C)N=[N+]=[N-] + [H]; 4.331
C-H: [CH2]C(N=[N+]=[N-])C(=O)OC + [H]; 4.473

CC(C)(C#N)CS

C-C: C[C](C)C#N + [CH2]S; 3.179
C-S: [CH2]C(C)(C)C#N + [SH]; 3.312
C-C: [CH3] + C[C](C#N)CS; 3.474
S-H: CC(C)(C#N)C[S] + [H]; 3.793
C-H: CC(C)(C#N)[CH]S + [H]; 4.107
C-H: [CH2]C(C)(C#N)CS + [H]; 4.478
C-C: C[C](C)CS + [C]#N; 5.034

Nc1ccc(C2=CC2)cc1

N-H: [NH]c1ccc(C2=CC2)cc1 + [H]; 3.870
C-H: Nc1ccc(C2=C[CH]2)cc1 + [H]; 4.271
C-N: [NH2] + [c]1ccc(C2=CC2)cc1; 4.546
C-H: Nc1ccc(C2=[C]C2)cc1 + [H]; 4.744
C-H: Nc1[c]cc(C2=CC2)cc1 + [H]; 4.907
C-H: Nc1c[c]c(C2=CC2)cc1 + [H]; 4.933
C-C: Nc1cc[c]cc1 + [C]1=CC1; 5.182

c1cnc2c[nH]nc2c1

N-H: C1=c2ncccc2=N[N]1 + [H]; 4.233
C-H: [c]1ccc2n[nH]cc2n1 + [H]; 4.633
C-H: [c]1ccnc2c[nH]nc12 + [H]; 4.907
C-H: [c]1cnc2c[nH]nc2c1 + [H]; 4.911
C-H: [c]1[nH]nc2cccnc12 + [H]; 5.235

CC(C)(CO)C(N)=O

C-C: C[C](C)C(N)=O + [CH2]O; 3.485
C-C: [CH3] + C[C](CO)C(N)=O; 3.605
C-C: C[C](C)CO + N[C]=O; 3.755
C-H: CC(C)([CH]O)C(N)=O + [H]; 4.069
C-O: [CH2]C(C)(C)C(N)=O + [OH]; 4.182
C-N: CC(C)([C]=O)CO + [NH2]; 4.283
C-H: [CH2]C(C)(CO)C(N)=O + [H]; 4.383
O-H: CC(C)(C[O])C(N)=O + [H]; 4.592
N-H: CC(C)(CO)C([NH])=O + [H]; 4.870

CC(=O)Nc1nnc(CN)[nH]1

C-N: [CH2]c1nnc(NC(C)=O)[nH]1 + [NH2]; 3.258
C-H: CC(=O)Nc1nnc([CH]N)[nH]1 + [H]; 3.530
C-N: C[C]=O + [NH]c1nnc(CN)[nH]1; 3.598
C-C: [CH3] + NCc1nnc(N[C]=O)[nH]1; 3.964
N-H: CC(=O)NC1=NN=C(CN)[N]1 + [H]; 4.120
N-H: CC(=O)[N]c1nnc(CN)[nH]1 + [H]; 4.166
C-H: [CH2]C(=O)Nc1nnc(CN)[nH]1 + [H]; 4.248
N-H: CC(=O)Nc1nnc(C[NH])[nH]1 + [H]; 4.358
C-C: CC(=O)Nc1nn[c][nH]1 + [CH2]N; 4.555
C-N: CC([NH])=O + NCc1nn[c][nH]1; 5.234